A distorted molecule, calculated forces (eV/Å, ±0.009) and positions (Å). Atoms in the order of the SMILES, hydrogens last

# CN(CCN)C(=O)CC=O

Energy above the relaxed shape: 0.367 eV

| atom | Fx (eV/Å) | Fy (eV/Å) | Fz (eV/Å) | x (Å) | y (Å) | z (Å) |
| --- | --- | --- | --- | --- | --- | --- |
| C1 | 0.001 | 0.004 | -0.009 | 1.351 | 0.238 | 1.856 |
| N2 | -0.022 | -0.025 | -0.001 | 0.843 | -0.378 | 0.644 |
| C3 | 0.020 | 0.001 | 0.037 | 1.076 | 0.339 | -0.595 |
| C4 | -0.015 | -0.004 | -0.010 | 0.436 | 1.723 | -0.610 |
| N5 | 0.001 | 0.006 | -0.002 | -1.009 | 1.621 | -0.454 |
| C6 | 0.094 | 0.175 | -0.024 | -0.113 | -1.332 | 0.809 |
| O7 | -0.020 | -0.048 | -0.041 | -0.500 | -1.680 | 1.914 |
| C8 | 1.952 | 5.402 | -1.926 | -0.672 | -2.006 | -0.436 |
| C9 | 0.047 | 0.106 | -0.083 | -1.859 | -1.251 | -0.972 |
| O10 | -0.019 | 0.006 | 0.029 | -1.950 | -0.875 | -2.117 |
| H11 | 0.001 | 0.003 | 0.006 | 0.652 | 0.974 | 2.255 |
| H12 | 0.004 | 0.003 | 0.003 | 1.501 | -0.528 | 2.610 |
| H13 | -0.003 | -0.005 | 0.001 | 2.298 | 0.724 | 1.628 |
| H14 | 0.002 | 0.004 | -0.006 | 2.154 | 0.443 | -0.739 |
| H15 | -0.004 | -0.010 | -0.014 | 0.690 | -0.240 | -1.429 |
| H16 | 0.000 | 0.002 | 0.003 | 0.829 | 2.310 | 0.220 |
| H17 | -0.001 | 0.004 | 0.003 | 0.750 | 2.225 | -1.532 |
| H18 | -0.003 | 0.000 | -0.005 | -1.402 | 2.506 | -0.167 |
| H19 | 0.009 | -0.001 | 0.006 | -1.451 | 1.364 | -1.327 |
| H20 | 0.019 | 0.080 | -0.017 | 0.058 | -2.144 | -1.229 |
| H21 | -2.048 | -5.696 | 2.045 | -0.981 | -2.861 | -0.131 |
| H22 | -0.015 | -0.012 | 0.005 | -2.660 | -1.057 | -0.243 |

Bond to hydrogen, length, relaxed length, force on H away from its neighbour:
C1–H11 1.091 1.091 0.004
C1–H12 1.085 1.085 0.001
C1–H13 1.089 1.089 -0.005
C3–H14 1.093 1.093 0.003
C3–H15 1.086 1.086 0.018
C4–H16 1.090 1.090 0.003
C4–H17 1.096 1.096 -0.001
N5–H18 1.010 1.010 0.000
N5–H19 1.012 1.012 -0.009
C8–H20 1.087 1.087 0.015
C8–H21 0.959 1.089 6.389
C9–H22 1.100 1.100 0.012